Bonds broken and formed (calculated, gas phase, 298.15 K, bond dissociation enthalpies in kJ/mol, machine-learned potential, ±2 kJ/mol):

Oc1cscc1Cl + chlorine (ClCl) -> Oc1c(Cl)csc1Cl + hydrogen chloride (Cl)
Broken: C-H in Oc1cscc1Cl 501.4, Cl-Cl in chlorine (ClCl) 242.0
Formed: C-Cl in Oc1c(Cl)csc1Cl 412.8, H-Cl in hydrogen chloride (Cl) 431.1
ΔH = 743.4 - 843.9 = -100.5 kJ/mol

Sc1cscc1C1CC1 + hydrogen fluoride (F) -> Fc1cscc1S + cyclopropane (C1CC1)
Broken: C-C in Sc1cscc1C1CC1 489.3, F-H in hydrogen fluoride (F) 570.3
Formed: C-F in Fc1cscc1S 527.0, C-H in cyclopropane (C1CC1) 454.7
ΔH = 1059.6 - 981.7 = 77.9 kJ/mol

c1ccc(Cc2ccsc2)cc1 + hydrogen peroxide (OO) -> phenol (Oc1ccccc1) + OCc1ccsc1
Broken: C-C in c1ccc(Cc2ccsc2)cc1 381.0, O-O in hydrogen peroxide (OO) 209.5
Formed: C-O in phenol (Oc1ccccc1) 465.9, C-O in OCc1ccsc1 342.7
ΔH = 590.5 - 808.6 = -218.1 kJ/mol